## Conformers, calculated (isolated molecules, atoms numbered as in the SMILES, hydrogens last, ±0.4 kJ/mol)

### CN(c1ccccc1C(=O)Nc1cnccn1)[C@@H]1CCCS1

conformer: shape, ΔE (kJ/mol)
1: C1-N2-C3-C4 33°; C7-C8-C9-O10 17°; C8-C9-N11-C12 -179°; C9-N11-C12-C13 -10°; C1-N2-C18-C19 60°, 0.00
2: C1-N2-C3-C4 117°; C7-C8-C9-O10 -26°; C8-C9-N11-C12 176°; C9-N11-C12-C13 12°; C1-N2-C18-C19 62°, 2.87
3: C1-N2-C3-C4 65°; C7-C8-C9-O10 -1°; C8-C9-N11-C12 -174°; C9-N11-C12-C13 -8°; C1-N2-C18-C19 -180°, 6.17

### CN(c1ccccc1CN)[C@H]1C[C@@H](OC(F)(F)F)C1

1: C1-N2-C3-C4 97°; C7-C8-C9-N10 110°; C8-C9-N10-H29 -57°; C1-N2-C11-C12 72°; C12-C13-O14-C15 -82°, 0.00
2: C1-N2-C3-C4 -97°; C7-C8-C9-N10 -110°; C8-C9-N10-H29 57°; C1-N2-C11-C12 -174°; C12-C13-O14-C15 -84°, 0.00
3: C1-N2-C3-C4 107°; C7-C8-C9-N10 -84°; C8-C9-N10-H29 175°; C1-N2-C11-C12 68°; C12-C13-O14-C15 -173°, 0.62
4: C1-N2-C3-C4 105°; C7-C8-C9-N10 29°; C8-C9-N10-H29 -178°; C1-N2-C11-C12 69°; C12-C13-O14-C15 -174°, 2.37
5: C1-N2-C3-C4 91°; C7-C8-C9-N10 -6°; C8-C9-N10-H29 171°; C1-N2-C11-C12 72°; C12-C13-O14-C15 -84°, 6.13

### CN(c1ccccc1CN)[C@H]1C[C@H](OC(F)(F)F)C1

1: C1-N2-C3-C4 96°; C7-C8-C9-N10 110°; C8-C9-N10-H29 -57°; C1-N2-C11-C12 76°; C12-C13-O14-C15 169°, 0.00
2: C1-N2-C3-C4 -106°; C7-C8-C9-N10 84°; C8-C9-N10-H29 -175°; C1-N2-C11-C12 -171°; C12-C13-O14-C15 94°, 3.68
3: C1-N2-C3-C4 -88°; C7-C8-C9-N10 5°; C8-C9-N10-H29 -172°; C1-N2-C11-C12 -174°; C12-C13-O14-C15 171°, 4.79
4: C1-N2-C3-C4 -106°; C7-C8-C9-N10 -29°; C8-C9-N10-H29 -66°; C1-N2-C11-C12 -171°; C12-C13-O14-C15 93°, 5.49

### CN(c1ccccc1NN)c1sncc1F

1: C1-N2-C3-C4 99°; C7-C8-N9-N10 24°; C8-N9-N10-H25 -84°; C1-N2-C11-S12 -3°, 0.00
2: C1-N2-C3-C4 -98°; C7-C8-N9-N10 -22°; C8-N9-N10-H25 151°; C1-N2-C11-S12 2°, 2.69
3: C1-N2-C3-C4 68°; C7-C8-N9-N10 25°; C8-N9-N10-H25 -82°; C1-N2-C11-S12 -149°, 4.16
4: C1-N2-C3-C4 91°; C7-C8-N9-N10 23°; C8-N9-N10-H25 91°; C1-N2-C11-S12 -167°, 5.30
5: C1-N2-C3-C4 84°; C7-C8-N9-N10 -26°; C8-N9-N10-H25 -35°; C1-N2-C11-S12 3°, 7.99

### CN(c1ccccc1OC(F)(F)F)[C@@]1(C(N)=O)CO1

1: C1-N2-C3-C4 16°; C7-C8-O9-C10 42°; C8-O9-C10-F11 165°; C1-N2-C14-C15 86°; N2-C14-C15-N16 9°, 0.00
2: C1-N2-C3-C4 -111°; C7-C8-O9-C10 -106°; C8-O9-C10-F11 0°; C1-N2-C14-C15 49°; N2-C14-C15-N16 -143°, 2.18
3: C1-N2-C3-C4 -129°; C7-C8-O9-C10 55°; C8-O9-C10-F11 45°; C1-N2-C14-C15 60°; N2-C14-C15-N16 -145°, 4.87
4: C1-N2-C3-C4 110°; C7-C8-O9-C10 23°; C8-O9-C10-F11 50°; C1-N2-C14-C15 164°; N2-C14-C15-N16 -33°, 12.18
5: C1-N2-C3-C4 155°; C7-C8-O9-C10 87°; C8-O9-C10-F11 56°; C1-N2-C14-C15 -85°; N2-C14-C15-N16 -8°, 17.39

### CN(c1ccccn1)[C@@H]1CCCCC[C@@H]2OCCC[C@@H]21

1: C1-N2-C3-C4 -11°; C1-N2-C9-C10 51°, 0.00
2: C1-N2-C3-C4 174°; C1-N2-C9-C10 32°, 7.51
3: C1-N2-C3-C4 -172°; C1-N2-C9-C10 -136°; C14 on C15 axial; C9 on C20 equatorial, 8.89
4: C1-N2-C3-C4 170°; C1-N2-C9-C10 43°, 18.28
5: C1-N2-C3-C4 10°; C1-N2-C9-C10 -130°, 20.02